Bonds broken and formed (computed, isolated molecules, 298.15 K, bond dissociation enthalpies in kcal/mol, from a machine-learned potential, ±0.5 kcal/mol):

CC(=O)OC1OC1CCl + hydrogen fluoride, F → CC(=O)OC1OC1F + chloromethane, CCl; broken C-C in CC(=O)OC1OC1CCl 93.7, F-H in hydrogen fluoride, F 136.3; formed C-F in CC(=O)OC1OC1F 121.2, C-H in chloromethane, CCl 99.1; ΔH 230.0 - 220.3 = 9.7 kcal/mol

CC(C)(C)c1coc(Br)n1 + water, O → methanol, CO + CC(C)c1coc(Br)n1; broken C-C in CC(C)(C)c1coc(Br)n1 77.1, O-H in water, O 118.6; formed C-O in methanol, CO 91.8, C-H in CC(C)c1coc(Br)n1 86.3; ΔH 195.7 - 178.1 = 17.6 kcal/mol